## Acidities, calculated (isolated molecules, 298.15 K, ±0.02 eV)

### NCCNC(=O)OCO

ion formed: atom | deprotonation enthalpy (eV)
NCC[N-]C(=O)OCO: N | 15.216

### COC(=O)COC(=O)c1cccc(C(C)C)c1

COC(=O)[CH-]OC(=O)c1cccc(C(C)C)c1: C | 15.724

### O=C(Nc1cccc2c1SCCCC2)c1cnnc(Cl)n1

O=C([N-]c1cccc2c1SCCCC2)c1cnnc(Cl)n1: N | 14.648

### CC(=O)Nc1ccc(C(C)C)cn1

CC(=O)[N-]c1ccc(C(C)C)cn1: N | 15.254
[CH2-]C(=O)Nc1ccc(C(C)C)cn1: C | 15.859

### N#CCC=CO

N#CCC=C[O-]: O | 14.830
N#C[CH-]C=CO: C | 15.417

### CC(=O)NCOC(=O)C(N)S

CC(=O)NCOC(=O)C(N)[S-]: S | 14.541
CC(=O)[N-]COC(=O)C(N)S: N | 15.108
CC(=O)NCOC(=O)[C-](N)S: C | 15.338
[CH2-]C(=O)NCOC(=O)C(N)S: C | 15.664

### CC(=O)c1ccncc1CO

[CH2-]C(=O)c1ccncc1CO: C | 14.926

### Nc1cc(Cl)cc(-c2ccccc2)c1

[NH-]c1cc(Cl)cc(-c2ccccc2)c1: N | 15.475